Computed proton affinities (isolated molecules, 298.15 K, from a machine-learned potential, ±0.5 kcal/mol)

**CC(C)C(C)CS**

ion formed: atom | proton affinity (kcal/mol)
- CC(C)C(C)C[SH2+]: S | 193.6

**CC(C)CC(C)C(=O)N=[N+]=[N-]**

- CC(C)CC(C)C(=[OH+])N=[N+]=[N-]: O | 199.3

**CC(C)CC(C)C(=O)O**

- CC(C)CC(C)C(O)=[OH+]: O | 195.6

**CC(C)CC(C)C(=O)OO**

- CC(C)CC(C)C(=[OH+])OO: O | 193.3

**CC(C)CC(C)N(C)C**

- CC(C)CC(C)[NH+](C)C: N | 234.2